**Conformers (computed, isolated molecules, atoms numbered as in the SMILES, hydrogens last, ±0.004 eV)**

**CC(C)(C)/N=C/C=C\C#N**

| conformer | shape | ΔE (eV) |
| --- | --- | --- |
| 1 | C1-C2-N5-C6 61°; N5-C6-C7-C8 180° | 0.000 |
| 2 | C1-C2-N5-C6 124°; N5-C6-C7-C8 -17° | 0.135 |

**CC(C)(C)/N=C/C=C/C(F)F**

| conformer | shape | ΔE (eV) |
| --- | --- | --- |
| 1 | C1-C2-N5-C6 180°; N5-C6-C7-C8 -180°; C7-C8-C9-F10 122° | 0.000 |
| 2 | C1-C2-N5-C6 -180°; N5-C6-C7-C8 180°; C7-C8-C9-F10 -7° | 0.036 |
| 3 | C1-C2-N5-C6 -179°; N5-C6-C7-C8 -1°; C7-C8-C9-F10 121° | 0.119 |